Reaction enthalpies from bond strengths, calculated (isolated molecules, 298.15 K, bond dissociation enthalpies in kJ/mol, ±2 kJ/mol)

C#Cc1ccn[nH]1 + O → Oc1ccn[nH]1 + C#C; broken C-C in C#Cc1ccn[nH]1 612.4, O-H in O 496.4; formed C-O in Oc1ccn[nH]1 483.8, C-H in C#C 557.2; ΔH 1108.8 - 1041.0 = 67.8 kJ/mol

COC(=O)C(N)C(=O)OCc1ccccc1 + N → COC(N)=O + NCC(=O)OCc1ccccc1; broken C-C in COC(=O)C(N)C(=O)OCc1ccccc1 299.7, N-H in N 448.6; formed C-N in COC(N)=O 435.9, C-H in NCC(=O)OCc1ccccc1 338.5; ΔH 748.3 - 774.4 = -26.1 kJ/mol